Computed proton affinity by substituent (gas phase, 298.15 K, from a machine-learned potential, ±0.6 kcal/mol):

| substituent | molecule | product | proton affinity (kcal/mol) |
| --- | --- | --- | --- |
| 4-nitrophenyl | CC(=O)OC(C)Cc1ccc([N+](=O)[O-])cc1 | CC(=O)[OH+]C(C)Cc1ccc([N+](=O)[O-])cc1 | 183.2 |
| 4-cyanophenyl | CC(=O)OC(C)Cc1ccc(C#N)cc1 | CC(=O)[OH+]C(C)Cc1ccc(C#N)cc1 | 183.7 |
| cyano | CC(=O)OC(C)CC#N | CC(=O)[OH+]C(C)CC#N | 178.1 |
| fluoromethyl | CC(=O)OC(C)CCF | CC(=O)[OH+]C(C)CCF | 190.2 |
| vinyl | C=CCC(C)OC(C)=O | C=CCC(C)[OH+]C(C)=O | 186.4 |